# Bonds broken and formed, calculated (isolated molecules, 298.15 K, bond dissociation enthalpies in kJ/mol, machine-learned potential, ±1.9 kJ/mol)

CSCCC#N + hydrogen peroxide (OO) → CSCCO + N#CO
Broken: C-C in CSCCC#N 499, O-O in hydrogen peroxide (OO) 210
Formed: C-O in CSCCO 397, C-O in N#CO 492
ΔH = 709 - 889 = -180 kJ/mol